## Reaction energies (calculated, gas phase, 298.15 K, ±0.6 kcal/mol)

| reaction | type | reaction enthalpy (kcal/mol) | Gibbs energy of reaction (kcal/mol) | log10 K |
| --- | --- | --- | --- | --- |
| CC(C)CCCCF + C -> CCC + CCCCCF | exchange of groups with methane | 4.0 | 2.0 | -1.5 |